Bonds broken and formed, calculated (isolated molecules, 298.15 K, bond dissociation enthalpies in kJ/mol, machine-learned potential, ±2 kJ/mol)

C=CCCC(C)[N+](=O)[O-] + O -> CC(O)[N+](=O)[O-] + C=CCC; broken C-C in C=CCCC(C)[N+](=O)[O-] 367.4, O-H in O 496.4; formed C-O in CC(O)[N+](=O)[O-] 397.1, C-H in C=CCC 425.1; ΔH 863.8 - 822.2 = 41.6 kJ/mol

Brc1ccc2cc(Br)oc2c1 + N -> NBr + Brc1cc2ccccc2o1; broken Br-C in Brc1ccc2cc(Br)oc2c1 342.6, N-H in N 448.6; formed Br-N in NBr 217.8, C-H in Brc1cc2ccccc2o1 473.8; ΔH 791.2 - 691.6 = 99.6 kJ/mol